## Reaction thermochemistry (computed, gas phase, 298.15 K, machine-learned potential, ±2 kJ/mol)

reaction                                                                    reaction enthalpy (kJ/mol)  ΔG (kJ/mol)
NCC=CC(O)CF ⇌ NCC=CC(=O)CF + [H][H] (hydrogen)                              64                          26
NCC(Br)CC(=O)CF ⇌ NCC=CC(=O)CF + Br (hydrogen bromide)                      73                          27
NCCCC(=O)CF ⇌ NCC=CC(=O)CF + [H][H] (hydrogen)                              122                         82
N#CC(O)(C=CCN)CF ⇌ NCC=CC(=O)CF + C#N (hydrogen cyanide)                    43                          -7
C=CCN + CC(=O)CN ⇌ NCC=CC(=O)CN + C (methane)                               -24                         -15
NCCC(Cl)C(=O)CN ⇌ NCC=CC(=O)CN + Cl (hydrogen chloride)                     56                          5
NCC(=O)C=CC(N)Cl + Cl (hydrogen chloride) ⇌ NCC=CC(=O)CN + ClCl (chlorine)  139                         136
NCCC(O)C(=O)CN ⇌ NCC=CC(=O)CN + O (water)                                   48                          -6
NCC=CC(CO)=NO + O (water) ⇌ NCC=CC(=O)CO + NO (hydroxylamine)               38                          31
CC=CCN + O=CCO ⇌ NCC=CC(=O)CO + C (methane)                                 -49                         -41
NCC(Cl)CC(=O)CO ⇌ NCC=CC(=O)CO + Cl (hydrogen chloride)                     61                          14
NCCC(Br)C(=O)CO ⇌ NCC=CC(=O)CO + Br (hydrogen bromide)                      53                          6